**Calculated conformers of NC[C@H]1CC[C@@H]([N+](=O)[O-])[C@H](c2ccccc2)C1 (gas phase, atoms numbered as in the SMILES, hydrogens last, ±0.1 kcal/mol)**

conformer: shape | energy above the lowest (kcal/mol)
1: H18-N1-C2-C3 174°; N1-C2-C3-C4 177°; C5-C6-N7-O8 70°; C6-C10-C11-C12 120°; C2 on C3 axial; N7 on C6 equatorial; C11 on C10 equatorial | 0.00
2: H18-N1-C2-C3 168°; N1-C2-C3-C4 61°; C5-C6-N7-O8 -109°; C6-C10-C11-C12 116°; C2 on C3 axial; N7 on C6 equatorial; C11 on C10 equatorial | 0.54
3: H18-N1-C2-C3 168°; N1-C2-C3-C4 62°; C5-C6-N7-O8 -59°; C6-C10-C11-C12 65°; C2 on C3 equatorial; N7 on C6 axial; C11 on C10 axial | 2.49
4: H18-N1-C2-C3 164°; N1-C2-C3-C4 -62°; C5-C6-N7-O8 -104°; C6-C10-C11-C12 -62°; C2 on C3 axial; N7 on C6 equatorial; C11 on C10 equatorial | 2.63
5: H18-N1-C2-C3 72°; N1-C2-C3-C4 64°; C5-C6-N7-O8 108°; C6-C10-C11-C12 140°; C2 on C3 equatorial; N7 on C6 axial; C11 on C10 axial | 3.63